**Conformers, computed (isolated molecules, atoms numbered as in the SMILES, hydrogens last, machine-learned potential, ±0.1 kcal/mol)**

CCO[C@@H]1CCCSCC1:

| conformer | shape | energy above the lowest (kcal/mol) |
| --- | --- | --- |
| 1 | C1-C2-O3-C4 174°; C2-O3-C4-C5 -163° | 0.00 |
| 2 | C1-C2-O3-C4 176°; C2-O3-C4-C5 -82° | 0.16 |
| 3 | C1-C2-O3-C4 168°; C2-O3-C4-C5 -168° | 0.57 |
| 4 | C1-C2-O3-C4 -172°; C2-O3-C4-C5 -63° | 0.62 |
| 5 | C1-C2-O3-C4 175°; C2-O3-C4-C5 -81° | 0.70 |

CCO[C@@H]1CCCc2ccccc2C1:

| conformer | shape | energy above the lowest (kcal/mol) |
| --- | --- | --- |
| 1 | C1-C2-O3-C4 -176°; C2-O3-C4-C5 -154° | 0.00 |
| 2 | C1-C2-O3-C4 176°; C2-O3-C4-C5 -166° | 0.13 |
| 3 | C1-C2-O3-C4 179°; C2-O3-C4-C5 -83° | 0.45 |
| 4 | C1-C2-O3-C4 84°; C2-O3-C4-C5 -151° | 0.93 |
| 5 | C1-C2-O3-C4 -172°; C2-O3-C4-C5 -69° | 1.03 |

CCO[C@@H]1CCN(C(=O)Nc2nnsn2)C1:

| conformer | shape | energy above the lowest (kcal/mol) |
| --- | --- | --- |
| 1 | C1-C2-O3-C4 180°; C2-O3-C4-C5 -81°; C6-N7-C8-O9 1°; N7-C8-N10-C11 -180°; C8-N10-C11-N12 -179° | 0.00 |
| 2 | C1-C2-O3-C4 178°; C2-O3-C4-C5 -175°; C6-N7-C8-O9 5°; N7-C8-N10-C11 68°; C8-N10-C11-N12 -23° | 0.15 |
| 3 | C1-C2-O3-C4 -176°; C2-O3-C4-C5 -72°; C6-N7-C8-O9 0°; N7-C8-N10-C11 56°; C8-N10-C11-N12 -12° | 0.32 |
| 4 | C1-C2-O3-C4 176°; C2-O3-C4-C5 -174°; C6-N7-C8-O9 2°; N7-C8-N10-C11 178°; C8-N10-C11-N12 -166° | 0.49 |
| 5 | C1-C2-O3-C4 179°; C2-O3-C4-C5 -175°; C6-N7-C8-O9 -178°; N7-C8-N10-C11 -177°; C8-N10-C11-N12 -177° | 0.55 |

CCO[C@@H]1CCN(C(=O)OC)[C@@H]1N:

| conformer | shape | energy above the lowest (kcal/mol) |
| --- | --- | --- |
| 1 | C1-C2-O3-C4 -177°; C2-O3-C4-C5 -147°; C6-N7-C8-O9 171°; N7-C8-O10-C11 179°; N7-C12-N13-H28 -57° | 0.00 |
| 2 | C1-C2-O3-C4 81°; C2-O3-C4-C5 -146°; C6-N7-C8-O9 171°; N7-C8-O10-C11 -180°; N7-C12-N13-H28 -57° | 0.79 |
| 3 | C1-C2-O3-C4 -176°; C2-O3-C4-C5 -70°; C6-N7-C8-O9 -168°; N7-C8-O10-C11 180°; N7-C12-N13-H28 -165° | 1.46 |
| 4 | C1-C2-O3-C4 81°; C2-O3-C4-C5 -145°; C6-N7-C8-O9 -10°; N7-C8-O10-C11 180°; N7-C12-N13-H28 -57° | 1.69 |
| 5 | C1-C2-O3-C4 -176°; C2-O3-C4-C5 -71°; C6-N7-C8-O9 9°; N7-C8-O10-C11 -177°; N7-C12-N13-H28 -163° | 1.85 |